Calculated acidities of C#CC(N)C(=O)NCC=O (gas phase, 298.15 K, from a machine-learned potential, ±0.5 kcal/mol)

ion formed: atom | deprotonation enthalpy (kcal/mol)
C#CC(N)C(=O)[N-]CC=O: N | 344.4
C#CC(N)C(=O)N[CH-]C=O: C | 350.1
C#C[C-](N)C(=O)NCC=O: C | 351.1
[C-]#CC(N)C(=O)NCC=O: C | 360.6